Computed reaction enthalpies from bond strengths (isolated molecules, 298.15 K, bond dissociation enthalpies in kcal/mol, machine-learned potential, ±0.5 kcal/mol)

CS(=O)(=O)C1COCO1 + ammonia (N) → NS(=O)(=O)C1COCO1 + methane (C); broken S-C in CS(=O)(=O)C1COCO1 71.7, N-H in ammonia (N) 107.2; formed S-N in NS(=O)(=O)C1COCO1 77.0, C-H in methane (C) 104.7; ΔH 178.9 - 181.7 = -2.8 kcal/mol

FC1COCO1 + chlorine (ClCl) → hydrogen chloride (Cl) + FC1OCOC1Cl; broken H-C in FC1COCO1 95.3, Cl-Cl in chlorine (ClCl) 57.8; formed H-Cl in hydrogen chloride (Cl) 103.0, C-Cl in FC1OCOC1Cl 81.8; ΔH 153.1 - 184.8 = -31.7 kcal/mol